**Computed vibrations (gas phase, harmonic)**

O=C(O)CC[C@@H](C(=O)O)c1ccncc1, C10H11NO4:

Harmonic vibrations (cm^-1): 29, 33, 38, 46, 82, 86, 147, 181, 251, 280, 292, 332, 383, 464, 490, 510, 535, 581, 606, 636, 650, 663, 678, 744, 762, 792, 835, 849, 890, 897, 941, 983, 1000, 1006, 1009, 1073, 1094, 1105, 1117, 1152, 1179, 1215, 1223, 1241, 1252, 1268, 1306, 1317, 1334, 1372, 1401, 1414, 1434, 1450, 1470, 1476, 1531, 1612, 1645, 1805, 1813, 3061, 3068, 3097, 3104, 3123, 3172, 3174, 3191, 3196, 3766, 3771
Zero-point energy: 5.562 eV
Entropy at 298.15 K (vibrations below 60 cm^-1 counted as 60): 499.3 J/(mol K)
Rotational constants (GHz): 1.024, 0.353, 0.307

O=C(O)CC[C@@H](CF)C(=O)O, C6H9FO4:

Harmonic vibrations (cm^-1): 28, 45, 49, 79, 118, 168, 174, 266, 294, 321, 434, 507, 519, 538, 586, 606, 629, 657, 766, 783, 838, 900, 975, 1019, 1045, 1082, 1113, 1142, 1160, 1199, 1235, 1252, 1282, 1319, 1335, 1360, 1384, 1412, 1433, 1441, 1468, 1488, 1518, 1813, 1820, 3054, 3060, 3068, 3098, 3105, 3111, 3130, 3772, 3774
Zero-point energy: 4.263 eV
Entropy at 298.15 K (vibrations below 60 cm^-1 counted as 60): 449.6 J/(mol K)
Rotational constants (GHz): 1.729, 0.638, 0.555

O=C(O)CCC(F)(F)F, C4H5F3O2:

Harmonic vibrations (cm^-1): 34, 68, 115, 124, 224, 336, 363, 477, 525, 544, 579, 607, 655, 680, 799, 854, 911, 1011, 1095, 1146, 1160, 1200, 1259, 1284, 1318, 1344, 1396, 1459, 1476, 1489, 1821, 3071, 3095, 3114, 3150, 3771
Zero-point energy: 2.638 eV
Entropy at 298.15 K (vibrations below 60 cm^-1 counted as 60): 392.8 J/(mol K)
Rotational constants (GHz): 3.674, 0.753, 0.707

O=C(O)CC[C@@H]([SiH3])C(=O)O, C5H10O4Si:

Harmonic vibrations (cm^-1): 30, 46, 60, 89, 104, 118, 149, 221, 258, 281, 461, 497, 524, 538, 576, 621, 649, 655, 666, 704, 777, 843, 892, 914, 935, 962, 965, 1046, 1068, 1097, 1141, 1151, 1174, 1221, 1288, 1305, 1341, 1368, 1408, 1434, 1469, 1492, 1799, 1819, 2261, 2269, 2276, 3049, 3053, 3064, 3096, 3117, 3769, 3773
Zero-point energy: 4.084 eV
Entropy at 298.15 K (vibrations below 60 cm^-1 counted as 60): 459.9 J/(mol K)
Rotational constants (GHz): 1.826, 0.561, 0.469

O=C(O)CCc1ccc([N+](=O)[O-])cc1, C9H9NO4:

Harmonic vibrations (cm^-1): 28, 33, 54, 70, 98, 163, 213, 255, 317, 363, 384, 419, 460, 526, 529, 545, 620, 626, 642, 673, 708, 766, 786, 817, 853, 870, 873, 964, 981, 987, 1000, 1036, 1056, 1120, 1134, 1159, 1199, 1208, 1235, 1247, 1320, 1337, 1348, 1375, 1387, 1428, 1451, 1469, 1492, 1536, 1584, 1650, 1655, 1815, 3053, 3064, 3106, 3120, 3179, 3205, 3235, 3235, 3769
Zero-point energy: 4.763 eV
Entropy at 298.15 K (vibrations below 60 cm^-1 counted as 60): 468.3 J/(mol K)
Rotational constants (GHz): 1.550, 0.325, 0.306

O=C[C@@H](Cc1ccncc1)C(=O)O, C9H9NO3:

Harmonic vibrations (cm^-1): 28, 44, 58, 79, 103, 191, 212, 260, 295, 354, 386, 435, 526, 546, 574, 636, 660, 679, 736, 755, 807, 830, 867, 888, 898, 981, 997, 1005, 1010, 1029, 1093, 1102, 1114, 1158, 1209, 1238, 1246, 1252, 1277, 1326, 1352, 1373, 1395, 1420, 1447, 1487, 1533, 1610, 1649, 1777, 1830, 2983, 3038, 3076, 3128, 3167, 3174, 3184, 3208, 3767
Zero-point energy: 4.617 eV
Entropy at 298.15 K (vibrations below 60 cm^-1 counted as 60): 455.8 J/(mol K)
Rotational constants (GHz): 1.758, 0.441, 0.395